## Electron affinities of radicals, computed (isolated molecules, 298.15 K, from a machine-learned potential, ±2 kJ/mol)

{"radical": "FC(F)(F)C1=Cc2ccccc2[N]1", "anion": "FC(F)(F)c1cc2ccccc2[n-]1", "electron_affinity_kj_per_mol": 288}